Bond strengths, calculated (isolated molecules, 298.15 K, ±1.9 kJ/mol)

**O=C(NCCl)OCCl**

bond: radicals formed; bond dissociation enthalpy (kJ/mol)
- C-N: O=[C]OCCl + [NH]CCl; 429
- C-N: [NH]C(=O)OCCl + [CH2]Cl; 403
- C-Cl: [CH2]NC(=O)OCCl + [Cl]; 335
- C-O: O=[C]NCCl + [O]CCl; 409
- C-O: [O]C(=O)NCCl + [CH2]Cl; 368
- C-Cl: [CH2]OC(=O)NCCl + [Cl]; 347
- N-H: O=C([N]CCl)OCCl + [H]; 466
- C-H: O=C(N[CH]Cl)OCCl + [H]; 402
- C-H: O=C(NCCl)O[CH]Cl + [H]; 414

**O=C(NCCl)OCO**

- C-N: O=[C]OCO + [NH]CCl; 431
- C-N: [NH]C(=O)OCO + [CH2]Cl; 403
- C-Cl: [CH2]NC(=O)OCO + [Cl]; 330
- C-O: O=[C]NCCl + [O]CO; 421
- C-O: [O]C(=O)NCCl + [CH2]O; 398
- C-O: [CH2]OC(=O)NCCl + [OH]; 425
- N-H: O=C([N]CCl)OCO + [H]; 465
- C-H: O=C(N[CH]Cl)OCO + [H]; 401
- C-H: O=C(NCCl)O[CH]O + [H]; 412
- O-H: [O]COC(=O)NCCl + [H]; 450

**O=C(NCCl)OCS**

- C-N: O=[C]OCS + [NH]CCl; 429
- C-N: [NH]C(=O)OCS + [CH2]Cl; 402
- C-Cl: [CH2]NC(=O)OCS + [Cl]; 330
- C-O: O=[C]NCCl + [O]CS; 421
- C-O: [O]C(=O)NCCl + [CH2]S; 356
- C-S: [CH2]OC(=O)NCCl + [SH]; 314
- N-H: O=C([N]CCl)OCS + [H]; 464
- C-H: O=C(N[CH]Cl)OCS + [H]; 401
- C-H: O=C(NCCl)O[CH]S + [H]; 408
- S-H: O=C(NCCl)OC[S] + [H]; 368